Enthalpies of isomers of C7H11N (computed, gas phase, 298.15 K, from a machine-learned potential, ±0.8 kJ/mol)

| isomer | enthalpy above the lowest of these (kJ/mol) |
| --- | --- |
| C#C[C@H]1CCC[C@H]1N | 0 |
| C#C[C@H]1CCC[C@@H]1N | 0 |